Isomers of C6H8N2O5 (computed, isolated molecules, 298.15 K, ±1 kJ/mol)

isomer: ΔH relative to the lowest isomer listed (kJ/mol)
COC(=O)/C=N\OC(=O)CC(N)=O: 11.1
COC(=O)/C=N/OC(=O)CC(N)=O: 0.0